Computed dissociation curves (gas phase, molecules kept rigid in the shapes that they have in contact, zero with the same shapes far apart, machine-learned potential, ±0.1 kcal/mol)

benzene, c1ccccc1 and methyl formate, COC=O, C···O

{"distance_angstrom": 2.91, "interaction_energy_kcal_per_mol": -1.7}
{"distance_angstrom": 3.11, "interaction_energy_kcal_per_mol": -2.9}
{"distance_angstrom": 3.31, "interaction_energy_kcal_per_mol": -3.1}
{"distance_angstrom": 3.51, "interaction_energy_kcal_per_mol": -3.0}
{"distance_angstrom": 3.71, "interaction_energy_kcal_per_mol": -2.7}
{"distance_angstrom": 4.01, "interaction_energy_kcal_per_mol": -2.1}
{"distance_angstrom": 4.31, "interaction_energy_kcal_per_mol": -1.6}
{"distance_angstrom": 4.81, "interaction_energy_kcal_per_mol": -1.0}
{"distance_angstrom": 5.31, "interaction_energy_kcal_per_mol": -0.7}
{"distance_angstrom": 6.31, "interaction_energy_kcal_per_mol": -0.3}
{"distance_angstrom": 7.31, "interaction_energy_kcal_per_mol": -0.2}
{"distance_angstrom": 9.31, "interaction_energy_kcal_per_mol": -0.1}

CC(N)(O)O and fluoromethane, CF, H···F

{"distance_angstrom": 1.53, "interaction_energy_kcal_per_mol": -1.6}
{"distance_angstrom": 1.73, "interaction_energy_kcal_per_mol": -5.2}
{"distance_angstrom": 1.93, "interaction_energy_kcal_per_mol": -5.9}
{"distance_angstrom": 2.13, "interaction_energy_kcal_per_mol": -5.5}
{"distance_angstrom": 2.33, "interaction_energy_kcal_per_mol": -4.8}
{"distance_angstrom": 2.63, "interaction_energy_kcal_per_mol": -3.6}
{"distance_angstrom": 2.93, "interaction_energy_kcal_per_mol": -2.6}
{"distance_angstrom": 3.43, "interaction_energy_kcal_per_mol": -1.6}
{"distance_angstrom": 3.93, "interaction_energy_kcal_per_mol": -1.0}
{"distance_angstrom": 4.93, "interaction_energy_kcal_per_mol": -0.4}
{"distance_angstrom": 5.93, "interaction_energy_kcal_per_mol": -0.2}
{"distance_angstrom": 7.93, "interaction_energy_kcal_per_mol": -0.1}

OC(S)S and hydrogen sulfide, S, H···S

{"distance_angstrom": 2.03, "interaction_energy_kcal_per_mol": -2.5}
{"distance_angstrom": 2.23, "interaction_energy_kcal_per_mol": -4.7}
{"distance_angstrom": 2.43, "interaction_energy_kcal_per_mol": -5.2}
{"distance_angstrom": 2.63, "interaction_energy_kcal_per_mol": -4.9}
{"distance_angstrom": 2.83, "interaction_energy_kcal_per_mol": -4.3}
{"distance_angstrom": 3.13, "interaction_energy_kcal_per_mol": -3.3}
{"distance_angstrom": 3.43, "interaction_energy_kcal_per_mol": -2.4}
{"distance_angstrom": 3.93, "interaction_energy_kcal_per_mol": -1.4}
{"distance_angstrom": 4.43, "interaction_energy_kcal_per_mol": -0.9}
{"distance_angstrom": 5.43, "interaction_energy_kcal_per_mol": -0.3}
{"distance_angstrom": 6.43, "interaction_energy_kcal_per_mol": -0.1}
{"distance_angstrom": 8.43, "interaction_energy_kcal_per_mol": 0.0}

O[C@@H](Br)CCl and c1cnc[nH]1, H···N

{"distance_angstrom": 1.36, "interaction_energy_kcal_per_mol": -3.6}
{"distance_angstrom": 1.56, "interaction_energy_kcal_per_mol": -10.8}
{"distance_angstrom": 1.76, "interaction_energy_kcal_per_mol": -12.4}
{"distance_angstrom": 1.96, "interaction_energy_kcal_per_mol": -11.5}
{"distance_angstrom": 2.16, "interaction_energy_kcal_per_mol": -9.9}
{"distance_angstrom": 2.46, "interaction_energy_kcal_per_mol": -7.3}
{"distance_angstrom": 2.76, "interaction_energy_kcal_per_mol": -5.2}
{"distance_angstrom": 3.26, "interaction_energy_kcal_per_mol": -2.9}
{"distance_angstrom": 3.76, "interaction_energy_kcal_per_mol": -1.7}
{"distance_angstrom": 4.76, "interaction_energy_kcal_per_mol": -0.6}
{"distance_angstrom": 5.76, "interaction_energy_kcal_per_mol": -0.2}
{"distance_angstrom": 7.76, "interaction_energy_kcal_per_mol": 0.0}